## Calculated electron affinities of radicals (gas phase, 298.15 K, machine-learned potential, ±0.02 eV)

radical	anion	electron affinity (eV)
COC([O])c1nnon1	COC([O-])c1nnon1	3.325
[CH2]C(=O)NC(CO)CCN	[CH2-]C(=O)NC(CO)CCN	1.851
CC(=O)[N]C(CO)CCN	CC(=O)[N-]C(CO)CCN	3.060
CC(=O)NC(C[O])CCN	CC(=O)NC(C[O-])CCN	2.605
CN(c1ccc([N]C(=O)C2CCCCC2)nn1)C(C)(C)C	CN(c1ccc([N-]C(=O)C2CCCCC2)nn1)C(C)(C)C	2.980
CN(c1ccc(NC(=O)[C]2CCCCC2)nn1)C(C)(C)C	CN(c1ccc(NC(=O)[C-]2CCCCC2)nn1)C(C)(C)C	1.893